Enthalpies of homolysis, calculated (gas phase, 298.15 K, ±0.5 kcal/mol)

**CC(=O)OC1CC(Cl)C(=O)O1**

bond	radicals formed	enthalpy of homolysis (kcal/mol)
C-Cl	CC(=O)OC1C[CH]C(=O)O1 + [Cl]	75.3
C-H	CC(=O)OC1C[C](Cl)C(=O)O1 + [H]	90.4
C-O	CC([O])=O + O=C1O[CH]CC1Cl	91.4
C-C	[CH3] + O=[C]OC1CC(Cl)C(=O)O1	95.1
C-O	C[C]=O + [O]C1CC(Cl)C(=O)O1	97.5
C-H	[CH2]C(=O)OC1CC(Cl)C(=O)O1 + [H]	99.1
C-H	CC(=O)OC1[CH]C(Cl)C(=O)O1 + [H]	100.7
C-H	CC(=O)O[C]1CC(Cl)C(=O)O1 + [H]	101.0

**NC1CCC([N+](=O)[O-])C1**

bond	radicals formed	enthalpy of homolysis (kcal/mol)
C-N	NC1C[CH]CC1 + O=[N+][O-]	61.6
C-N	[NH2] + O=[N+]([O-])C1C[CH]CC1	85.5
C-H	N[C]1CCC([N+](=O)[O-])C1 + [H]	91.7
C-H	NC1CC[C]([N+](=O)[O-])C1 + [H]	92.2
C-H	NC1C[CH]C([N+](=O)[O-])C1 + [H]	98.1
C-H	NC1[CH]CC([N+](=O)[O-])C1 + [H]	99.2
C-H	NC1[CH]C([N+](=O)[O-])CC1 + [H]	99.3
N-H	[NH]C1CCC([N+](=O)[O-])C1 + [H]	101.5

**NCc1cccc(OCBr)c1**

bond	radicals formed	enthalpy of homolysis (kcal/mol)
C-O	NCc1cccc([O])c1 + [CH2]Br	66.0
C-Br	[CH2]Oc1cccc(CN)c1 + [Br]	68.5
C-N	[NH2] + [CH2]c1cccc(OCBr)c1	73.5
C-H	N[CH]c1cccc(OCBr)c1 + [H]	80.4
C-C	[CH2]N + BrCOc1c[c]ccc1	95.8
C-H	NCc1cccc(O[CH]Br)c1 + [H]	97.4
N-H	[NH]Cc1cccc(OCBr)c1 + [H]	100.0
C-O	NCc1c[c]ccc1 + [O]CBr	100.5
C-H	NCc1[c]c(OCBr)ccc1 + [H]	112.6
C-H	NCc1c[c]cc(OCBr)c1 + [H]	112.8
C-H	NCc1cc[c]c(OCBr)c1 + [H]	113.3
C-H	NCc1[c]ccc(OCBr)c1 + [H]	113.6

**CC(=O)NC=CC=C=O**

bond	radicals formed	enthalpy of homolysis (kcal/mol)
C-N	C[C]=O + [NH]C=CC=C=O	73.7
N-H	CC(=O)[N]C=CC=C=O + [H]	85.4
C-H	CC(=O)NC=C[C]=C=O + [H]	87.0
C-C	[CH3] + O=[C]NC=CC=C=O	89.3
C-H	[CH2]C(=O)NC=CC=C=O + [H]	98.0
C-H	CC(=O)NC=[C]C=C=O + [H]	105.3
C-C	[CH]=CNC(C)=O + [CH]=C=O	107.1
C-N	CC([NH])=O + [CH]=CC=C=O	110.0
C-H	CC(=O)N[C]=CC=C=O + [H]	110.8